# Computed bonds broken and formed (gas phase, 298.15 K, bond dissociation enthalpies in kJ/mol, ±2 kJ/mol)

CCCNC(=O)CC(F)(F)F + hydrogen fluoride, F -> CCF + CNC(=O)CC(F)(F)F
Broken: C-C in CCCNC(=O)CC(F)(F)F 350, F-H in hydrogen fluoride, F 570
Formed: C-F in CCF 473, C-H in CNC(=O)CC(F)(F)F 394
ΔH = 920 - 867 = 53 kJ/mol

Cc1ccc(C=NC(=O)CCN)cc1 + chlorine, ClCl -> hydrogen chloride, Cl + Cc1ccc(C=NC(=O)CC(N)Cl)cc1
Broken: H-C in Cc1ccc(C=NC(=O)CCN)cc1 387, Cl-Cl in chlorine, ClCl 242
Formed: H-Cl in hydrogen chloride, Cl 431, C-Cl in Cc1ccc(C=NC(=O)CC(N)Cl)cc1 342
ΔH = 629 - 773 = -144 kJ/mol